## Enthalpies of isomers (calculated, gas phase, 298.15 K, ±0.4 kcal/mol)

### C8H8OS

isomer: ΔH relative to the lowest isomer listed (kcal/mol)
O=Cc1cccc(CS)c1: 0.0
C=C[C@H](C=O)c1cccs1: 23.8
C#CCSCc1ccco1: 54.9

### C14H15F2N

N#Cc1ccc([C@@H]2CC[C@@H](C(F)F)CC2)cc1: 0.0
N#Cc1ccc([C@@H]2CC[C@H](C(F)F)CC2)cc1: 1.8